## Acidities, calculated (gas phase, 298.15 K, machine-learned potential, ±0.02 eV)

### CC(=O)Nc1ccc(Cl)nc1

{"ion_formed": "CC(=O)[N-]c1ccc(Cl)nc1", "atom": "N", "deprotonation_enthalpy_ev": 14.668}
{"ion_formed": "[CH2-]C(=O)Nc1ccc(Cl)nc1", "atom": "C", "deprotonation_enthalpy_ev": 15.567}

### NCC1CCC(=O)C(C(N)=O)C1

{"ion_formed": "NCC1CCC(=O)[C-](C(N)=O)C1", "atom": "C", "deprotonation_enthalpy_ev": 14.717}
{"ion_formed": "[NH-]C(=O)C1CC(CN)CCC1=O", "atom": "N", "deprotonation_enthalpy_ev": 15.180}
{"ion_formed": "NCC1C[CH-]C(=O)C(C(N)=O)C1", "atom": "C", "deprotonation_enthalpy_ev": 15.260}